Isomers, computed (isolated molecules, 298.15 K)

C4H10BrNO2S (±1.7 kJ/mol):

| isomer | ΔH relative to the lowest isomer listed (kJ/mol) |
| --- | --- |
| CCCNS(=O)(=O)CBr | 24 |
| CCCS(=O)(=O)NCBr | 0 |

C4H6BrNO3 (±1.7 kJ/mol):

| isomer | ΔH relative to the lowest isomer listed (kJ/mol) |
| --- | --- |
| N=C(CBr)OCC(=O)O | 44 |
| O=CN(CBr)CC(=O)O | 0 |
| CC(=O)O[C@H](CBr)N=O | 250 |
| O=CCOC(=O)NCBr | 55 |
| O=CC[C@H](Br)C[N+](=O)[O-] | 341 |
| O=CCNC(=O)OCBr | 54 |
| O=CC[C@H](CBr)[N+](=O)[O-] | 337 |
| COC(=O)C[C@H](Br)N=O | 269 |

C10H16F2 (±2 kJ/mol):

| isomer | ΔH relative to the lowest isomer listed (kJ/mol) |
| --- | --- |
| C[C@H]1C[C@]2(C(F)F)CCCC[C@H]12 | 66 |
| FC(F)[C@H]1CCCC[C@H]2C[C@H]2C1 | 110 |
| FC(F)[C@H]1CCC[C@H]2CCC[C@@H]21 | 0 |
| FC(F)[C@H]1CCC[C@H]2CC[C@H]2C1 | 92 |

C6H8N2O (±0.8 kJ/mol):

| isomer | ΔH relative to the lowest isomer listed (kJ/mol) |
| --- | --- |
| CC(=O)/C=N\CCC#N | 20 |
| CC(=O)/C=N/CCC#N | 0 |

C7H10BrClO (±0.8 kJ/mol):

| isomer | ΔH relative to the lowest isomer listed (kJ/mol) |
| --- | --- |
| C=C[C@H](CCl)OC/C=C\Br | 0 |
| C=C[C@H](CCl)OC/C=C/Br | 1 |

C13H19NO3S3 (±1.3 kJ/mol):

| isomer | ΔH relative to the lowest isomer listed (kJ/mol) |
| --- | --- |
| C#C[C@H](SC1CSC1)[C@@H]1C[C@]1(C(=O)NC)S(=O)(=O)CC | 11 |
| C#C[C@H](SC1CSC1)[C@H]1C[C@]1(C(=O)NC)S(=O)(=O)CC | 0 |
| C#C[C@H](SC1CSC1)[C@H]1C[C@@]1(C(=O)NC)S(=O)(=O)CC | 10 |
| C#C[C@H](SC1CSC1)[C@@H]1C[C@@]1(C(=O)NC)S(=O)(=O)CC | 2 |